A relaxed molecule: computed positions (Å); atoms in the order of the SMILES, hydrogens last

Positions:
O1 0.790 0.936 -4.286
N2 0.043 1.187 -3.347
O3 -0.566 2.218 -3.164
C4 -0.091 0.076 -2.371
N5 -0.789 0.243 -1.349
C6 -0.857 -0.879 -0.412
C7 -0.153 -0.529 0.858
C8 -0.686 0.017 1.992
C9 0.290 0.269 2.994
C10 1.546 -0.088 2.595
S11 1.547 -0.730 1.010
H12 0.481 -0.790 -2.693
H13 -0.442 -1.795 -0.845
H14 -1.911 -1.048 -0.196
H15 -1.738 0.235 2.100
H16 0.072 0.690 3.963
H17 2.468 -0.014 3.149

SMILES: O=[N+]([O-])/C=N/Cc1cccs1